Conformers (computed, isolated molecules, atoms numbered as in the SMILES, hydrogens last, ±0.1 kcal/mol)

C[C@]12C[C@H](/N=C\[C@H]3CO[C@H](OCF)C3)CC[C@H]1CCC[C@@H]2C=O:

| conformer | shape | energy above the lowest (kcal/mol) |
| --- | --- | --- |
| 1 | C3-C4-N5-C6 79°; N5-C6-C7-C8 128°; O9-C10-O11-C12 65°; C10-O11-C12-F13 72°; C20-C21-C22-O23 148° | 0.00 |
| 2 | C3-C4-N5-C6 77°; N5-C6-C7-C8 134°; O9-C10-O11-C12 50°; C10-O11-C12-F13 -91°; C20-C21-C22-O23 149° | 0.81 |
| 3 | C3-C4-N5-C6 105°; N5-C6-C7-C8 157°; O9-C10-O11-C12 47°; C10-O11-C12-F13 -91°; C20-C21-C22-O23 -135° | 1.78 |
| 4 | C3-C4-N5-C6 118°; N5-C6-C7-C8 -54°; O9-C10-O11-C12 66°; C10-O11-C12-F13 74°; C20-C21-C22-O23 -2° | 2.47 |

C[C@]1(S(N)(=O)=O)O[C@H]1OCN:

| conformer | shape | energy above the lowest (kcal/mol) |
| --- | --- | --- |
| 1 | C1-C2-S3-N4 -164°; C2-S3-N4-H15 68°; O7-C8-O9-C10 -89°; C8-O9-C10-N11 -174°; O9-C10-N11-H20 -65°; hydrogen bond N4-H···O9 2.18 Å | 0.00 |
| 2 | C1-C2-S3-N4 -155°; C2-S3-N4-H15 72°; O7-C8-O9-C10 169°; C8-O9-C10-N11 65°; O9-C10-N11-H20 88°; hydrogen bond N4-H···O9 2.16 Å | 0.91 |
| 3 | C1-C2-S3-N4 92°; C2-S3-N4-H15 86°; O7-C8-O9-C10 -63°; C8-O9-C10-N11 85°; O9-C10-N11-H20 -61° | 0.94 |
| 4 | C1-C2-S3-N4 -159°; C2-S3-N4-H15 -53°; O7-C8-O9-C10 -68°; C8-O9-C10-N11 91°; O9-C10-N11-H20 151°; hydrogen bond N4-H···O9 2.23 Å | 1.49 |
| 5 | C1-C2-S3-N4 91°; C2-S3-N4-H15 -145°; O7-C8-O9-C10 -58°; C8-O9-C10-N11 170°; O9-C10-N11-H20 -62° | 2.07 |

C[C@]1(S(N)(=O)=O)O[C@@H]1OCN:

| conformer | shape | energy above the lowest (kcal/mol) |
| --- | --- | --- |
| 1 | C1-C2-S3-N4 -72°; C2-S3-N4-H15 126°; O7-C8-O9-C10 91°; C8-O9-C10-N11 -72°; O9-C10-N11-H20 64° | 0.00 |
| 2 | C1-C2-S3-N4 -72°; C2-S3-N4-H15 126°; O7-C8-O9-C10 85°; C8-O9-C10-N11 173°; O9-C10-N11-H20 62° | 0.65 |
| 3 | C1-C2-S3-N4 -179°; C2-S3-N4-H15 100°; O7-C8-O9-C10 85°; C8-O9-C10-N11 176°; O9-C10-N11-H20 -58° | 1.76 |
| 4 | C1-C2-S3-N4 62°; C2-S3-N4-H15 114°; O7-C8-O9-C10 84°; C8-O9-C10-N11 174°; O9-C10-N11-H20 62° | 2.28 |
| 5 | C1-C2-S3-N4 -176°; C2-S3-N4-H15 -131°; O7-C8-O9-C10 -176°; C8-O9-C10-N11 69°; O9-C10-N11-H20 58° | 2.61 |

CC(=O)[C@H](N)C(=O)NCP(C)C:

| conformer | shape | energy above the lowest (kcal/mol) |
| --- | --- | --- |
| 1 | C1-C2-C4-N5 178°; C2-C4-N5-H17 10°; C2-C4-C6-O7 -72°; C4-C6-N8-C9 178°; C6-N8-C9-P10 -99°; hydrogen bond N5-H···O3 2.07 Å; hydrogen bond N8-H···N5 2.11 Å | 0.00 |
| 2 | C1-C2-C4-N5 -165°; C2-C4-N5-H17 -9°; C2-C4-C6-O7 -59°; C4-C6-N8-C9 -177°; C6-N8-C9-P10 108°; hydrogen bond N5-H···O3 2.11 Å; hydrogen bond N8-H···N5 2.08 Å | 0.63 |
| 3 | C1-C2-C4-N5 -164°; C2-C4-N5-H17 -9°; C2-C4-C6-O7 -60°; C4-C6-N8-C9 -176°; C6-N8-C9-P10 107°; hydrogen bond N5-H···O3 2.11 Å; hydrogen bond N8-H···N5 2.09 Å | 0.64 |
| 4 | C1-C2-C4-N5 -176°; C2-C4-N5-H17 5°; C2-C4-C6-O7 -67°; C4-C6-N8-C9 179°; C6-N8-C9-P10 -103°; hydrogen bond N5-H···O3 2.07 Å; hydrogen bond N8-H···N5 2.10 Å | 0.70 |
| 5 | C1-C2-C4-N5 -172°; C2-C4-N5-H17 121°; C2-C4-C6-O7 -66°; C4-C6-N8-C9 176°; C6-N8-C9-P10 -100°; hydrogen bond N5-H···O3 2.08 Å; hydrogen bond N8-H···N5 2.09 Å | 1.54 |

C#CN1C[C@H]2SCC[C@H]2[C@]1(C)O[C@H](C)CNC1CCCCC1:

| conformer | shape | energy above the lowest (kcal/mol) |
| --- | --- | --- |
| 1 | C9-C10-O12-C13 -169°; C10-O12-C13-C14 -135°; O12-C13-C15-N16 -165°; C13-C15-N16-C17 -169°; C15-N16-C17-C18 -51°; N16 on C17 equatorial | 0.00 |
| 2 | C9-C10-O12-C13 -174°; C10-O12-C13-C14 -110°; O12-C13-C15-N16 -75°; C13-C15-N16-C17 157°; C15-N16-C17-C18 -68°; N16 on C17 equatorial | 0.85 |
| 3 | C9-C10-O12-C13 71°; C10-O12-C13-C14 -127°; O12-C13-C15-N16 -175°; C13-C15-N16-C17 176°; C15-N16-C17-C18 163°; N16 on C17 equatorial | 1.12 |
| 4 | C9-C10-O12-C13 -51°; C10-O12-C13-C14 -76°; O12-C13-C15-N16 63°; C13-C15-N16-C17 -169°; C15-N16-C17-C18 167°; N16 on C17 equatorial | 2.10 |
| 5 | C9-C10-O12-C13 -56°; C10-O12-C13-C14 -127°; O12-C13-C15-N16 -174°; C13-C15-N16-C17 178°; C15-N16-C17-C18 -76°; N16 on C17 equatorial | 2.14 |

C#CN1C[C@H]2SCC[C@H]2[C@]1(C)O[C@@H](C)CNC1CCCCC1:

| conformer | shape | energy above the lowest (kcal/mol) |
| --- | --- | --- |
| 1 | C9-C10-O12-C13 -165°; C10-O12-C13-C14 99°; O12-C13-C15-N16 63°; C13-C15-N16-C17 71°; C15-N16-C17-C18 -164°; N16 on C17 equatorial | 0.00 |
| 2 | C9-C10-O12-C13 -167°; C10-O12-C13-C14 103°; O12-C13-C15-N16 67°; C13-C15-N16-C17 -95°; C15-N16-C17-C18 -68°; N16 on C17 equatorial | 1.19 |
| 3 | C9-C10-O12-C13 67°; C10-O12-C13-C14 119°; O12-C13-C15-N16 -57°; C13-C15-N16-C17 174°; C15-N16-C17-C18 -65°; N16 on C17 equatorial | 1.99 |
| 4 | C9-C10-O12-C13 68°; C10-O12-C13-C14 116°; O12-C13-C15-N16 177°; C13-C15-N16-C17 -172°; C15-N16-C17-C18 -161°; N16 on C17 equatorial | 2.53 |
| 5 | C9-C10-O12-C13 -167°; C10-O12-C13-C14 101°; O12-C13-C15-N16 66°; C13-C15-N16-C17 -88°; C15-N16-C17-C18 -74°; N16 on C17 axial | 2.92 |